## Bond strengths (computed, gas phase, 298.15 K, some bonds left out, ±0.03 eV)

### C=C(C)CC(C)OC(=O)CBr

| bond | radicals formed | bond dissociation enthalpy (eV) |
| --- | --- | --- |
| C-Br | [CH2]C(=O)OC(C)CC(=C)C + [Br] (bromine atom) | 2.773 |
| C-C | [CH2]C(=C)C + C[CH]OC(=O)CBr | 3.320 |
| C-H | C=C(C)[CH]C(C)OC(=O)CBr + [H] (hydrogen atom) | 3.839 |
| C-H | [CH2]C(=C)CC(C)OC(=O)CBr + [H] (hydrogen atom) | 3.843 |
| C-C | C=C(C)CC(C)O[C]=O + [CH2]Br | 3.864 |
| C-C | C=C(C)C[CH]OC(=O)CBr + [CH3] (methyl radical) | 3.927 |
| C-O | C=C(C)C[CH]C + [O]C(=O)CBr | 3.990 |
| C-H | C=C(C)CC(C)OC(=O)[CH]Br + [H] (hydrogen atom) | 4.051 |
| C-O | C=C(C)CC(C)[O] + O=[C]CBr | 4.305 |
| C-H | C=C(C)C[C](C)OC(=O)CBr + [H] (hydrogen atom) | 4.311 |
| C-C | C=[C]CC(C)OC(=O)CBr + [CH3] (methyl radical) | 4.323 |
| C-C | C=[C]C + [CH2]C(C)OC(=O)CBr | 4.324 |
| C-H | [CH2]C(CC(=C)C)OC(=O)CBr + [H] (hydrogen atom) | 4.468 |
| C-H | [CH]=C(C)CC(C)OC(=O)CBr + [H] (hydrogen atom) | 4.856 |

### NC(Cl)C(=O)NCCc1ccccc1

| bond | radicals formed | bond dissociation enthalpy (eV) |
| --- | --- | --- |
| C-Cl | N[CH]C(=O)NCCc1ccccc1 + [Cl] (chlorine atom) | 3.035 |
| C-C | [CH2]NC(=O)C(N)Cl + [CH2]c1ccccc1 (benzyl radical) | 3.197 |
| C-C | N[CH]Cl + O=[C]NCCc1ccccc1 | 3.645 |
| C-N | [NH2] (amino radical) + O=C([CH]Cl)NCCc1ccccc1 | 3.649 |
| C-H | N[C](Cl)C(=O)NCCc1ccccc1 + [H] (hydrogen atom) | 3.734 |
| C-H | NC(Cl)C(=O)NC[CH]c1ccccc1 + [H] (hydrogen atom) | 4.046 |
| C-H | NC(Cl)C(=O)N[CH]Cc1ccccc1 + [H] (hydrogen atom) | 4.086 |
| C-N | [NH]C(=O)C(N)Cl + [CH2]Cc1ccccc1 | 4.346 |
| C-N | NC(Cl)[C]=O + [NH]CCc1ccccc1 | 4.421 |
| N-H | [NH]C(Cl)C(=O)NCCc1ccccc1 + [H] (hydrogen atom) | 4.529 |
| C-C | [CH2]CNC(=O)C(N)Cl + [c]1ccccc1 (phenyl radical) | 4.565 |
| N-H | NC(Cl)C(=O)[N]CCc1ccccc1 + [H] (hydrogen atom) | 4.777 |
| C-H | NC(Cl)C(=O)NCCc1c[c]ccc1 + [H] (hydrogen atom) | 4.888 |
| C-H | NC(Cl)C(=O)NCCc1cc[c]cc1 + [H] (hydrogen atom) | 4.897 |
| C-H | NC(Cl)C(=O)NCCc1[c]cccc1 + [H] (hydrogen atom) | 4.910 |

### C=CC(O)Cc1c(NC)nc(NO)c(C(N)=O)c1[N+](=O)[O-]

| bond | radicals formed | bond dissociation enthalpy (eV) |
| --- | --- | --- |
| N-O | C=CC(O)Cc1c(NC)nc([NH])c(C(N)=O)c1[N+](=O)[O-] + [OH] (hydroxyl radical) | 2.610 |
| C-C | C=C[CH]O + [CH2]c1c(NC)nc(NO)c(C(N)=O)c1[N+](=O)[O-] | 2.679 |
| N-H | C=CC(O)Cc1c(NC)nc([N]O)c(C(N)=O)c1[N+](=O)[O-] + [H] (hydrogen atom) | 3.288 |
| O-H | C=CC(O)Cc1c(NC)nc(N[O])c(C(N)=O)c1[N+](=O)[O-] + [H] (hydrogen atom) | 3.354 |
| C-N | C=CC(O)Cc1c([NH])nc(NO)c(C(N)=O)c1[N+](=O)[O-] + [CH3] (methyl radical) | 3.494 |
| C-H | C=C[C](O)Cc1c(NC)nc(NO)c(C(N)=O)c1[N+](=O)[O-] + [H] (hydrogen atom) | 3.585 |
| C-O | C=C[CH]Cc1c(NC)nc(NO)c(C(N)=O)c1[N+](=O)[O-] + [OH] (hydroxyl radical) | 3.613 |
| C-N | C=CC(O)Cc1c(NC)n[c]c(C(N)=O)c1[N+](=O)[O-] + [NH]O | 3.710 |
| C-H | C=CC(O)[CH]c1c(NC)nc(NO)c(C(N)=O)c1[N+](=O)[O-] + [H] (hydrogen atom) | 3.948 |
| C-H | [CH2]Nc1nc(NO)c(C(N)=O)c([N+](=O)[O-])c1CC(O)C=C + [H] (hydrogen atom) | 4.022 |
| N-H | C=CC(O)Cc1c([N]C)nc(NO)c(C(N)=O)c1[N+](=O)[O-] + [H] (hydrogen atom) | 4.133 |
| C-N | C=CC(O)Cc1c(NC)nc(NO)c([C]=O)c1[N+](=O)[O-] + [NH2] (amino radical) | 4.217 |
| C-C | [CH]=C (vinyl radical) + CNc1nc(NO)c(C(N)=O)c([N+](=O)[O-])c1C[CH]O | 4.275 |
| C-C | C=CC(O)Cc1c([N+](=O)[O-])[c]c(NO)nc1NC + N[C]=O | 4.589 |
| O-H | C=CC([O])Cc1c(NC)nc(NO)c(C(N)=O)c1[N+](=O)[O-] + [H] (hydrogen atom) | 4.607 |
| C-N | C=CC(O)Cc1[c]nc(NO)c(C(N)=O)c1[N+](=O)[O-] + C[NH] | 4.731 |
| C-H | C=[C]C(O)Cc1c(NC)nc(NO)c(C(N)=O)c1[N+](=O)[O-] + [H] (hydrogen atom) | 4.761 |
| C-H | [CH]=CC(O)Cc1c(NC)nc(NO)c(C(N)=O)c1[N+](=O)[O-] + [H] (hydrogen atom) | 4.839 |
| C-C | [CH2]C(O)C=C + CNc1[c]c([N+](=O)[O-])c(C(N)=O)c(NO)n1 | 4.853 |
| N-H | C=CC(O)Cc1c(NC)nc(NO)c(C([NH])=O)c1[N+](=O)[O-] + [H] (hydrogen atom) | 5.125 |